Conformers, calculated (gas phase, atoms numbered as in the SMILES, hydrogens last, machine-learned potential, ±0.004 eV)

CC/C=N/CC(=O)OC

conformer,shape,energy above the lowest (eV)
1,C1-C2-C3-N4 0°; C3-N4-C5-C6 -98°; N4-C5-C6-O7 35°; C5-C6-O8-C9 -177°,0.000
2,C1-C2-C3-N4 -112°; C3-N4-C5-C6 -95°; N4-C5-C6-O7 35°; C5-C6-O8-C9 -176°,0.013
3,C1-C2-C3-N4 0°; C3-N4-C5-C6 -116°; N4-C5-C6-O7 -135°; C5-C6-O8-C9 179°,0.017
4,C1-C2-C3-N4 123°; C3-N4-C5-C6 -94°; N4-C5-C6-O7 36°; C5-C6-O8-C9 -176°,0.021
5,C1-C2-C3-N4 -116°; C3-N4-C5-C6 -116°; N4-C5-C6-O7 -135°; C5-C6-O8-C9 179°,0.032

COCC(=C=O)c1ccc(C)cc1

conformer,shape,energy above the lowest (eV)
1,C1-O2-C3-C4 65°; O2-C3-C4-C5 -113°; C3-C4-C7-C8 170°,0.000
2,C1-O2-C3-C4 68°; O2-C3-C4-C5 -110°; C3-C4-C7-C8 -13°,0.000
3,C1-O2-C3-C4 -177°; O2-C3-C4-C5 -103°; C3-C4-C7-C8 164°,0.052
4,C1-O2-C3-C4 -66°; O2-C3-C4-C5 -90°; C3-C4-C7-C8 -154°,0.098
5,C1-O2-C3-C4 66°; O2-C3-C4-C5 91°; C3-C4-C7-C8 150°,0.098